Calculated positions (Å) and forces (eV/Å, ±0.009), one bond to hydrogen stretched or pressed. Atoms in the order of the SMILES, hydrogens last

| molecule | bond | relaxed length (Å) | length (Å) | force on H, away from its neighbour (eV/Å) | energy above the relaxed shape (eV) |
| --- | --- | --- | --- | --- | --- |
| Nc1ccc(CC(=O)O/N=C/CO)cc1 | C4–H19 | 1.08 | 0.99 | 3.88 | 0.15 |

# Nc1ccc(CC(=O)O/N=C/CO)cc1

Positions:
N1 -0.26 1.27 -3.42
C2 0.00 0.39 -2.37
C3 -1.04 -0.25 -1.70
C4 -0.78 -1.08 -0.61
C5 0.52 -1.30 -0.17
C6 0.81 -2.16 1.04
C7 1.68 -1.44 2.05
O8 2.79 -1.77 2.34
O9 1.19 -0.30 2.62
N10 -0.16 -0.05 2.28
C11 -0.39 1.20 2.28
C12 -1.75 1.66 1.85
O13 -1.65 2.32 0.60
C14 1.56 -0.66 -0.85
C15 1.31 0.17 -1.93
H16 -1.12 1.10 -3.91
H17 0.50 1.41 -4.05
H18 -2.06 -0.10 -2.03
H19 -1.54 -1.51 -0.14
H20 1.36 -3.06 0.77
H21 -0.13 -2.44 1.51
H22 0.40 1.92 2.48
H23 -2.15 2.39 2.55
H24 -2.41 0.80 1.80
H25 -1.33 1.69 -0.05
H26 2.58 -0.81 -0.52
H27 2.13 0.66 -2.44

Forces:
N1 -0.01 -0.02 0.01
C2 -0.02 0.01 -0.03
C3 0.09 0.00 0.02
C4 2.82 1.64 -1.82
C5 0.07 0.06 -0.06
C6 0.03 -0.02 -0.01
C7 -0.03 0.00 0.01
O8 0.01 0.00 0.00
O9 0.01 0.00 -0.01
N10 -0.02 0.01 0.00
C11 0.02 0.00 0.00
C12 -0.01 -0.01 -0.01
O13 0.01 -0.01 0.00
C14 0.01 0.00 -0.01
C15 -0.03 -0.03 0.04
H16 0.00 0.00 0.00
H17 0.01 0.01 -0.02
H18 -0.01 0.00 -0.01
H19 -2.95 -1.69 1.87
H20 -0.01 0.01 0.00
H21 -0.01 0.00 0.01
H22 -0.01 0.00 0.00
H23 0.00 0.00 0.00
H24 0.00 0.01 0.00
H25 0.00 0.01 0.01
H26 0.01 0.00 0.00
H27 0.02 0.01 -0.01